Effects of one substituent (calculated, isolated molecules, 298.15 K, from a machine-learned potential, ±0.03 eV)

Hydrogenation of the C=O bond with [H][H]

| substituent | molecule | product | reaction enthalpy (eV) |
| --- | --- | --- | --- |
| nitro | C#CC(O)C(=O)C[N+](=O)[O-] | C#CC(O)C(O)C[N+](=O)[O-] | -0.992 |
| propynyl | C#CC(O)C(=O)CC#CC | C#CC(O)C(O)CC#CC | -0.775 |
| 4-fluorophenyl | C#CC(O)C(=O)Cc1ccc(F)cc1 | C#CC(O)C(O)Cc1ccc(F)cc1 | -0.750 |
| isopropenyl | C#CC(O)C(=O)CC(=C)C | C#CC(O)C(O)CC(=C)C | -0.726 |
| H | C#CC(O)C(C)=O | C#CC(O)C(C)O | -0.697 |
| benzyl | C#CC(O)C(=O)CCc1ccccc1 | C#CC(O)C(O)CCc1ccccc1 | -0.692 |

Proton affinity

| substituent | molecule | product | proton affinity (eV) |
| --- | --- | --- | --- |
| nitro | O=[N+]([O-])c1ccc(C(F)(F)F)nc1 | O=[N+]([O-])c1ccc(C(F)(F)F)[nH+]c1 | 8.637 |
| cyano | N#Cc1ccc(C(F)(F)F)nc1 | N#Cc1ccc(C(F)(F)F)[nH+]c1 | 8.657 |
| methylsulfonyl | CS(=O)(=O)c1ccc(C(F)(F)F)nc1 | CS(=O)(=O)c1ccc(C(F)(F)F)[nH+]c1 | 8.886 |
| fluoro | Fc1ccc(C(F)(F)F)nc1 | Fc1ccc(C(F)(F)F)[nH+]c1 | 8.915 |
| bromo | FC(F)(F)c1ccc(Br)cn1 | FC(F)(F)c1ccc(Br)c[nH+]1 | 9.001 |
| carboxy | O=C(O)c1ccc(C(F)(F)F)nc1 | O=C(O)c1ccc(C(F)(F)F)[nH+]c1 | 9.032 |
| carbamoyl | NC(=O)c1ccc(C(F)(F)F)nc1 | NC(=O)c1ccc(C(F)(F)F)[nH+]c1 | 9.109 |
| ethynyl | C#Cc1ccc(C(F)(F)F)nc1 | C#Cc1ccc(C(F)(F)F)[nH+]c1 | 9.132 |
| methoxycarbonyl | COC(=O)c1ccc(C(F)(F)F)nc1 | COC(=O)c1ccc(C(F)(F)F)[nH+]c1 | 9.150 |
| hydroxy | Oc1ccc(C(F)(F)F)nc1 | Oc1ccc(C(F)(F)F)[nH+]c1 | 9.200 |
| acetoxy | CC(=O)Oc1ccc(C(F)(F)F)nc1 | CC(=O)Oc1ccc(C(F)(F)F)[nH+]c1 | 9.273 |
| vinyl | C=Cc1ccc(C(F)(F)F)nc1 | C=Cc1ccc(C(F)(F)F)[nH+]c1 | 9.288 |
| methoxy | COc1ccc(C(F)(F)F)nc1 | COc1ccc(C(F)(F)F)[nH+]c1 | 9.347 |
| ethyl | CCc1ccc(C(F)(F)F)nc1 | CCc1ccc(C(F)(F)F)[nH+]c1 | 9.370 |
| isopropyl | CC(C)c1ccc(C(F)(F)F)nc1 | CC(C)c1ccc(C(F)(F)F)[nH+]c1 | 9.397 |
| cyclopropyl | FC(F)(F)c1ccc(C2CC2)cn1 | FC(F)(F)c1ccc(C2CC2)c[nH+]1 | 9.403 |
| hydroxymethyl | OCc1ccc(C(F)(F)F)nc1 | OCc1ccc(C(F)(F)F)[nH+]c1 | 9.408 |
| amino | Nc1ccc(C(F)(F)F)nc1 | Nc1ccc(C(F)(F)F)[nH+]c1 | 9.458 |
| benzyl | FC(F)(F)c1ccc(Cc2ccccc2)cn1 | FC(F)(F)c1ccc(Cc2ccccc2)c[nH+]1 | 9.476 |
| dimethylamino | CN(C)c1ccc(C(F)(F)F)nc1 | CN(C)c1ccc(C(F)(F)F)[nH+]c1 | 9.684 |

| substituent | molecule | product | proton affinity (eV) |
| --- | --- | --- | --- |
| cyano | COc1ccc(C#N)nc1 | COc1ccc(C#N)[nH+]c1 | 9.203 |
| nitro | COc1ccc([N+](=O)[O-])nc1 | COc1ccc([N+](=O)[O-])[nH+]c1 | 9.222 |
| trifluoromethyl | COc1ccc(C(F)(F)F)nc1 | COc1ccc(C(F)(F)F)[nH+]c1 | 9.347 |
| chloro | COc1ccc(Cl)nc1 | COc1ccc(Cl)[nH+]c1 | 9.486 |
| carboxy | COc1ccc(C(=O)O)nc1 | COc1ccc(C(=O)O)[nH+]c1 | 9.619 |
| acetyl | COc1ccc(C(C)=O)nc1 | COc1ccc(C(C)=O)[nH+]c1 | 9.772 |
| methoxy | COc1ccc(OC)nc1 | COc1ccc(OC)[nH+]c1 | 9.782 |
| ethynyl | C#Cc1ccc(OC)cn1 | C#Cc1ccc(OC)c[nH+]1 | 9.784 |
| H | COc1cccnc1 | COc1ccc[nH+]c1 | 9.791 |
| methylthio | COc1ccc(SC)nc1 | COc1ccc(SC)[nH+]c1 | 9.809 |
| vinyl | C=Cc1ccc(OC)cn1 | C=Cc1ccc(OC)c[nH+]1 | 9.870 |
| methyl | COc1ccc(C)nc1 | COc1ccc(C)[nH+]c1 | 9.942 |
| ethyl | CCc1ccc(OC)cn1 | CCc1ccc(OC)c[nH+]1 | 9.974 |
| hydroxymethyl | COc1ccc(CO)nc1 | COc1ccc(CO)[nH+]c1 | 9.984 |
| isopropyl | COc1ccc(C(C)C)nc1 | COc1ccc(C(C)C)[nH+]c1 | 9.999 |
| cyclopropyl | COc1ccc(C2CC2)nc1 | COc1ccc(C2CC2)[nH+]c1 | 10.044 |
| acetamido | COc1ccc(NC(C)=O)nc1 | COc1ccc(NC(C)=O)[nH+]c1 | 10.059 |
| tert-butyl | COc1ccc(C(C)(C)C)nc1 | COc1ccc(C(C)(C)C)[nH+]c1 | 10.090 |
| benzyl | COc1ccc(Cc2ccccc2)nc1 | COc1ccc(Cc2ccccc2)[nH+]c1 | 10.158 |
| aminomethyl | COc1ccc(CN)nc1 | COc1ccc(CN)[nH+]c1 | 10.253 |